Relaxed molecules: calculated positions (Å); atoms in the order of the SMILES, hydrogens last

CC(C)[C@H]1C(=O)N[C@@H]1N(C)C

{"atoms": ["C", "C", "C", "C", "C", "O", "N", "C", "N", "C", "C", "H", "H", "H", "H", "H", "H", "H", "H", "H", "H", "H", "H", "H", "H", "H", "H"],
 "positions": [[0.63, 1.349, 2.774], [1.007, 0.572, 1.519], [1.448, -0.846, 1.859], [-0.162, 0.543, 0.545], [-0.491, 1.882, -0.134], [-0.745, 2.998, 0.24], [-0.312, 1.348, -1.384], [0.138, 0.023, -0.881], [-0.543, -1.146, -1.351], [-1.993, -1.045, -1.334], [-0.084, -1.525, -2.677], [0.295, 2.355, 2.529], [-0.18, 0.84, 3.302], [1.48, 1.415, 3.453], [1.837, 1.091, 1.026], [1.72, -1.411, 0.968], [0.64, -1.382, 2.358], [2.307, -0.831, 2.53], [-1.027, 0.067, 1.009], [-0.15, 1.832, -2.252], [1.206, -0.129, -1.044], [-2.411, -2.017, -1.587], [-2.371, -0.306, -2.05], [-2.348, -0.773, -0.344], [-0.35, -0.782, -3.444], [-0.536, -2.473, -2.958], [0.998, -1.648, -2.672]]}

Cc1ccc(BCC=O)cc1

{"atoms": ["C", "C", "C", "C", "C", "B", "C", "C", "O", "C", "C", "H", "H", "H", "H", "H", "H", "H", "H", "H", "H", "H"],
 "positions": [[0.179, -0.184, -3.889], [-0.005, -0.162, -2.399], [1.093, 0.042, -1.557], [0.936, 0.06, -0.182], [-0.324, -0.129, 0.413], [-0.547, -0.114, 1.934], [0.603, 0.076, 2.99], [0.128, 0.795, 4.212], [0.537, 1.873, 4.572], [-1.414, -0.336, -0.445], [-1.26, -0.35, -1.825], [-0.779, -0.226, -4.403], [0.713, 0.703, -4.227], [0.764, -1.054, -4.19], [2.072, 0.193, -1.992], [1.802, 0.227, 0.443], [-1.658, -0.293, 2.341], [0.837, -0.956, 3.295], [1.511, 0.539, 2.612], [-0.669, 0.283, 4.781], [-2.398, -0.482, -0.015], [-2.119, -0.505, -2.465]]}

CC#C[C@H]1C(=O)NC(=O)[C@H]1OC(F)(F)F

{"atoms": ["C", "C", "C", "C", "C", "O", "N", "C", "O", "C", "O", "C", "F", "F", "F", "H", "H", "H", "H", "H", "H"],
 "positions": [[-3.062, -1.743, 0.184], [-1.92, -0.871, 0.434], [-0.983, -0.142, 0.634], [0.179, 0.705, 0.874], [0.97, 0.136, 2.06], [0.706, 0.232, 3.225], [2.055, -0.545, 1.532], [2.202, -0.431, 0.161], [2.988, -1.017, -0.525], [1.206, 0.644, -0.275], [0.695, 0.299, -1.543], [0.292, 1.338, -2.296], [1.305, 2.144, -2.626], [-0.61, 2.1, -1.668], [-0.245, 0.863, -3.397], [-3.101, -2.027, -0.865], [-3.992, -1.238, 0.439], [-2.988, -2.648, 0.784], [-0.129, 1.723, 1.102], [2.672, -1.105, 2.099], [1.759, 1.584, -0.332]]}